## Calculated heats of reaction (gas phase, 298.15 K, machine-learned potential, ±1.1 kcal/mol)

{"reaction": "c1nnncc1CSC1CC2CCCCC2CCCN1 + O[N+](=O)[O-] = O=[N+]([O-])c1nnncc1CSC1CC2CCCCC2CCCN1 + O", "type": "nitration of the aromatic ring with nitric acid", "heat_of_reaction_kcal_per_mol": -23.9}
{"reaction": "c1noc(NC2CC3CCSCC3C2)n1 + O[N+](=O)[O-] = O=[N+]([O-])c1noc(NC2CC3CCSCC3C2)n1 + O", "type": "nitration of the aromatic ring with nitric acid", "heat_of_reaction_kcal_per_mol": -19.2}